# Conformers, computed (gas phase, atoms numbered as in the SMILES, hydrogens last, ±0.4 kJ/mol)

## CC(=O)Oc1ccc(OC(C)=O)o1

{"conformer": "1", "shape": "C1-C2-O4-C5 -180°; C2-O4-C5-C6 -1°; C7-C8-O9-C10 -1°; C8-O9-C10-C11 -180°", "delta_e_kj_per_mol": 0.00}
{"conformer": "2", "shape": "C1-C2-O4-C5 -179°; C2-O4-C5-C6 -104°; C7-C8-O9-C10 1°; C8-O9-C10-C11 179°", "delta_e_kj_per_mol": 0.54}
{"conformer": "3", "shape": "C1-C2-O4-C5 -178°; C2-O4-C5-C6 -103°; C7-C8-O9-C10 -103°; C8-O9-C10-C11 -178°", "delta_e_kj_per_mol": 1.36}

## c1ccc2c(c1)COC[C@H]2NCc1cnc2ccccc2n1

{"conformer": "1", "shape": "C9-C10-N11-C12 55°; C10-N11-C12-C13 63°; N11-C12-C13-C14 -127°", "delta_e_kj_per_mol": 0.00}
{"conformer": "2", "shape": "C9-C10-N11-C12 -179°; C10-N11-C12-C13 71°; N11-C12-C13-C14 56°", "delta_e_kj_per_mol": 1.23}
{"conformer": "3", "shape": "C9-C10-N11-C12 -66°; C10-N11-C12-C13 -69°; N11-C12-C13-C14 -55°", "delta_e_kj_per_mol": 5.67}
{"conformer": "4", "shape": "C9-C10-N11-C12 60°; C10-N11-C12-C13 -81°; N11-C12-C13-C14 152°", "delta_e_kj_per_mol": 7.36}
{"conformer": "5", "shape": "C9-C10-N11-C12 -64°; C10-N11-C12-C13 -170°; N11-C12-C13-C14 47°", "delta_e_kj_per_mol": 9.49}

## CC#C/C=N/Cc1cccs1

{"conformer": "1", "shape": "C4-N5-C6-C7 121°; N5-C6-C7-C8 -135°", "delta_e_kj_per_mol": 0.00}
{"conformer": "2", "shape": "C4-N5-C6-C7 -122°; N5-C6-C7-C8 -5°", "delta_e_kj_per_mol": 1.35}
{"conformer": "3", "shape": "C4-N5-C6-C7 -124°; N5-C6-C7-C8 -15°", "delta_e_kj_per_mol": 1.45}
{"conformer": "4", "shape": "C4-N5-C6-C7 -124°; N5-C6-C7-C8 -15°", "delta_e_kj_per_mol": 1.46}
{"conformer": "5", "shape": "C4-N5-C6-C7 -178°; N5-C6-C7-C8 -1°", "delta_e_kj_per_mol": 8.08}

## NCc1ncc(CCC[C@@]23SCC[C@H]2CCS3)nn1

{"conformer": "1", "shape": "H20-N1-C2-C3 47°; N1-C2-C3-N4 154°; C5-C6-C7-C8 -79°; C6-C7-C8-C9 -65°; C7-C8-C9-C10 174°", "delta_e_kj_per_mol": 0.00}
{"conformer": "2", "shape": "H20-N1-C2-C3 58°; N1-C2-C3-N4 -45°; C5-C6-C7-C8 -79°; C6-C7-C8-C9 -65°; C7-C8-C9-C10 179°", "delta_e_kj_per_mol": 1.34}
{"conformer": "3", "shape": "H20-N1-C2-C3 -62°; N1-C2-C3-N4 -58°; C5-C6-C7-C8 78°; C6-C7-C8-C9 179°; C7-C8-C9-C10 177°", "delta_e_kj_per_mol": 2.14}
{"conformer": "4", "shape": "H20-N1-C2-C3 -54°; N1-C2-C3-N4 56°; C5-C6-C7-C8 86°; C6-C7-C8-C9 179°; C7-C8-C9-C10 178°", "delta_e_kj_per_mol": 2.50}
{"conformer": "5", "shape": "H20-N1-C2-C3 -55°; N1-C2-C3-N4 -122°; C5-C6-C7-C8 99°; C6-C7-C8-C9 -70°; C7-C8-C9-C10 157°", "delta_e_kj_per_mol": 5.15}

## NCc1ncc(CCC[C@@]23SCC[C@@H]2CCS3)nn1

{"conformer": "1", "shape": "H20-N1-C2-C3 -54°; N1-C2-C3-N4 56°; C5-C6-C7-C8 146°; C6-C7-C8-C9 -59°; C7-C8-C9-C10 -64°", "delta_e_kj_per_mol": 0.00}
{"conformer": "2", "shape": "H20-N1-C2-C3 56°; N1-C2-C3-N4 114°; C5-C6-C7-C8 80°; C6-C7-C8-C9 -180°; C7-C8-C9-C10 178°", "delta_e_kj_per_mol": 3.01}
{"conformer": "3", "shape": "H20-N1-C2-C3 -53°; N1-C2-C3-N4 -170°; C5-C6-C7-C8 -139°; C6-C7-C8-C9 63°; C7-C8-C9-C10 -164°", "delta_e_kj_per_mol": 3.43}
{"conformer": "4", "shape": "H20-N1-C2-C3 -172°; N1-C2-C3-N4 39°; C5-C6-C7-C8 140°; C6-C7-C8-C9 -60°; C7-C8-C9-C10 -67°", "delta_e_kj_per_mol": 4.67}
{"conformer": "5", "shape": "H20-N1-C2-C3 55°; N1-C2-C3-N4 -58°; C5-C6-C7-C8 -97°; C6-C7-C8-C9 -179°; C7-C8-C9-C10 -178°", "delta_e_kj_per_mol": 4.76}

## CN(C)[C@H]1[C@H](CN)[C@]1(C)C#C[C@H]1CCCOC1

{"conformer": "1", "shape": "C1-N2-C4-C5 -158°; C4-C5-C6-N7 -151°; C5-C6-N7-H28 66°; C11 on C12 equatorial", "delta_e_kj_per_mol": 0.00}
{"conformer": "2", "shape": "C1-N2-C4-C5 79°; C4-C5-C6-N7 -151°; C5-C6-N7-H28 -177°; C11 on C12 equatorial", "delta_e_kj_per_mol": 0.17}
{"conformer": "3", "shape": "C1-N2-C4-C5 -156°; C4-C5-C6-N7 82°; C5-C6-N7-H28 -56°; C11 on C12 equatorial", "delta_e_kj_per_mol": 3.49}
{"conformer": "4", "shape": "C1-N2-C4-C5 -156°; C4-C5-C6-N7 83°; C5-C6-N7-H28 61°; C11 on C12 equatorial", "delta_e_kj_per_mol": 3.82}
{"conformer": "5", "shape": "C1-N2-C4-C5 81°; C4-C5-C6-N7 82°; C5-C6-N7-H28 -176°; C11 on C12 equatorial", "delta_e_kj_per_mol": 5.76}